Calculated conformers (isolated molecules, atoms numbered as in the SMILES, hydrogens last, from a machine-learned potential, ±0.004 eV)

C#C[C@]1(F)C[C@H](OC(F)(F)F)S[C@H]1S(=O)(=O)Nc1ccccc1:

conformer: shape | energy above the lowest (eV)
1: C5-C6-O7-C8 154°; C6-O7-C8-F9 -65°; S12-C13-S14-O15 -58°; C13-S14-N17-C18 57°; S14-N17-C18-C19 62° | 0.000
2: C5-C6-O7-C8 155°; C6-O7-C8-F9 175°; S12-C13-S14-O15 61°; C13-S14-N17-C18 -59°; S14-N17-C18-C19 -61° | 0.056
3: C5-C6-O7-C8 156°; C6-O7-C8-F9 56°; S12-C13-S14-O15 -54°; C13-S14-N17-C18 -66°; S14-N17-C18-C19 -57° | 0.093
4: C5-C6-O7-C8 158°; C6-O7-C8-F9 57°; S12-C13-S14-O15 49°; C13-S14-N17-C18 -54°; S14-N17-C18-C19 120° | 0.170

C#C[C@]1(F)C[C@@H](OC(F)(F)F)S[C@H]1S(=O)(=O)Nc1ccccc1:

1: C5-C6-O7-C8 -152°; C6-O7-C8-F9 -175°; S12-C13-S14-O15 -56°; C13-S14-N17-C18 -73°; S14-N17-C18-C19 -54° | 0.000
2: C5-C6-O7-C8 -155°; C6-O7-C8-F9 -174°; S12-C13-S14-O15 64°; C13-S14-N17-C18 -57°; S14-N17-C18-C19 -58° | 0.033
3: C5-C6-O7-C8 -105°; C6-O7-C8-F9 57°; S12-C13-S14-O15 -57°; C13-S14-N17-C18 57°; S14-N17-C18-C19 -118° | 0.041
4: C5-C6-O7-C8 -100°; C6-O7-C8-F9 177°; S12-C13-S14-O15 -162°; C13-S14-N17-C18 -57°; S14-N17-C18-C19 123° | 0.082
5: C5-C6-O7-C8 -153°; C6-O7-C8-F9 65°; S12-C13-S14-O15 178°; C13-S14-N17-C18 63°; S14-N17-C18-C19 -122° | 0.223

C#C[C@]1(F)C[C@@H](OC(F)(F)F)S[C@@H]1S(=O)(=O)Nc1ccccc1:

1: C5-C6-O7-C8 -154°; C6-O7-C8-F9 65°; S12-C13-S14-O15 162°; C13-S14-N17-C18 58°; S14-N17-C18-C19 -122° | 0.000
2: C5-C6-O7-C8 -114°; C6-O7-C8-F9 -60°; S12-C13-S14-O15 163°; C13-S14-N17-C18 58°; S14-N17-C18-C19 -123° | 0.037
3: C5-C6-O7-C8 -105°; C6-O7-C8-F9 177°; S12-C13-S14-O15 -65°; C13-S14-N17-C18 59°; S14-N17-C18-C19 60° | 0.038
4: C5-C6-O7-C8 -104°; C6-O7-C8-F9 178°; S12-C13-S14-O15 -66°; C13-S14-N17-C18 -78°; S14-N17-C18-C19 135° | 0.155

C#C[C@]1(F)C[C@H]1CO:

1: C5-C6-C7-O8 149°; C6-C7-O8-H15 -65° | 0.000
2: C5-C6-C7-O8 -85°; C6-C7-O8-H15 60° | 0.061
3: C5-C6-C7-O8 -81°; C6-C7-O8-H15 -177° | 0.078
4: C5-C6-C7-O8 155°; C6-C7-O8-H15 66° | 0.091

15
C#C[C@]1(F)C[C@H]1CO conformer 1, 0.000 eV
C 0.0730 1.0334 -2.9721
C -0.0649 0.4144 -1.9478
C -0.2418 -0.2951 -0.7115
F 0.2617 -1.5755 -0.7550
C -1.4630 -0.1011 0.1275
C -0.1222 0.4040 0.6093
C 0.5721 -0.3241 1.7264
O 1.9808 -0.2555 1.6124
H 0.2009 1.5697 -3.8793
H -2.2018 0.6039 -0.2180
H -1.8405 -0.9955 0.6020
H 0.0632 1.4672 0.5541
H 0.3232 0.1429 2.6773
H 0.2306 -1.3609 1.7606
H 2.2288 -0.7278 0.8143

15
C#C[C@]1(F)C[C@H]1CO conformer 2, 0.061 eV
C -2.4874 1.5337 1.5404
C -1.4314 1.2218 1.0516
C -0.1857 0.8308 0.4495
F 0.9043 1.3599 1.0931
C -0.0585 0.6827 -1.0329
C -0.0185 -0.5385 -0.1365
C 1.2805 -1.2733 0.0369
O 1.4897 -2.2116 -1.0063
H -3.4134 1.8127 1.9782
H -0.9320 0.8713 -1.6366
H 0.8863 1.0179 -1.4379
H -0.9041 -1.1580 -0.1227
H 2.1072 -0.5633 0.1037
H 1.2635 -1.8547 0.9561
H 1.4995 -1.7315 -1.8367

15
C#C[C@]1(F)C[C@H]1CO conformer 3, 0.078 eV
C -0.4356 2.4030 -2.2760
C -0.0717 1.7230 -1.3507
C 0.3586 0.8903 -0.2601
F 0.6797 1.6142 0.8618
C 1.1665 -0.3440 -0.4981
C -0.2669 -0.4551 -0.0363
C -0.5426 -0.9111 1.3621
O -0.4460 -2.3302 1.3677
H -0.7574 3.0100 -3.0852
H 1.4145 -0.5977 -1.5162
H 1.9228 -0.5477 0.2456
H -0.9963 -0.7564 -0.7747
H 0.1806 -0.4656 2.0477
H -1.5431 -0.5912 1.6646
H -0.6631 -2.6416 2.2476

15
C#C[C@]1(F)C[C@H]1CO conformer 4, 0.091 eV
C 1.7696 0.9182 2.4896
C 1.0542 0.3171 1.7292
C 0.2234 -0.3962 0.7977
F -0.8684 -0.9749 1.3861
C 0.8226 -1.1606 -0.3403
C 0.0384 0.1047 -0.6026
C -1.3128 0.0020 -1.2509
O -2.1543 1.0988 -0.9432
H 2.3913 1.4456 3.1692
H 1.8949 -1.1524 -0.4519
H 0.3255 -2.0920 -0.5698
H 0.6143 0.9862 -0.8529
H -1.1858 -0.1020 -2.3322
H -1.8301 -0.8822 -0.8871
H -1.7828 1.8877 -1.3409